## Enthalpies of homolysis of OC(CBr)CC1CC1, computed (gas phase, 298.15 K, from a machine-learned potential, ±0.02 eV)

bond: radicals formed | enthalpy of homolysis (eV)
C-Br: [CH2]C(O)CC1CC1 + [Br] | 3.161
C-C: O[CH]CBr + [CH2]C1CC1 | 3.519
C-C: O[CH]CC1CC1 + [CH2]Br | 3.798
C-H: O[C](CBr)CC1CC1 + [H] | 3.905
C-O: [OH] + BrC[CH]CC1CC1 | 4.039
C-H: OC([CH]C1CC1)CBr + [H] | 4.309
C-C: [CH2]C(O)CBr + [CH]1CC1 | 4.315
C-H: OC([CH]Br)CC1CC1 + [H] | 4.371
C-H: OC(CBr)C[C]1CC1 + [H] | 4.605
O-H: [O]C(CBr)CC1CC1 + [H] | 4.652
C-H: OC(CBr)CC1[CH]C1 + [H] | 4.732